Bonds broken and formed (computed, isolated molecules, 298.15 K, bond dissociation enthalpies in kJ/mol, ±3 kJ/mol)

COC(=O)c1oc(OC)cc1C(C)(C)C + hydrogen peroxide (OO) -> methyl hydroperoxide (COO) + COc1cc(C(C)(C)C)c(C(=O)O)o1: ΔH -13 kJ/mol
  broken: O-C in COC(=O)c1oc(OC)cc1C(C)(C)C 408, O-O in hydrogen peroxide (OO) 210
  formed: O-O in methyl hydroperoxide (COO) 184, C-O in COc1cc(C(C)(C)C)c(C(=O)O)o1 447

COc1cc(C#N)c(C(C)(C)C)o1 + hydrogen chloride (Cl) -> CC(C)(C)Cl + COc1cc(C#N)co1: ΔH 34 kJ/mol
  broken: C-C in COc1cc(C#N)c(C(C)(C)C)o1 471, Cl-H in hydrogen chloride (Cl) 431
  formed: C-Cl in CC(C)(C)Cl 357, C-H in COc1cc(C#N)co1 511